Effects of one substituent, calculated (isolated molecules, 298.15 K, from a machine-learned potential, ±2 kJ/mol)

Bond dissociation enthalpy

| substituent | molecule | product | bond dissociation enthalpy (kJ/mol) |
| --- | --- | --- | --- |
| 4-fluorophenyl | N#Cc1ccc(C(O)Cc2ccc(F)cc2)cc1 | N#Cc1ccc(C([O])Cc2ccc(F)cc2)cc1 + [H] | 445 |
| H | CC(O)c1ccc(C#N)cc1 | CC([O])c1ccc(C#N)cc1 + [H] | 446 |
| chloromethyl | N#Cc1ccc(C(O)CCCl)cc1 | N#Cc1ccc(C([O])CCCl)cc1 + [H] | 447 |
| 4-pyridyl | N#Cc1ccc(C(O)Cc2ccncc2)cc1 | N#Cc1ccc(C([O])Cc2ccncc2)cc1 + [H] | 447 |
| methoxymethyl | COCCC(O)c1ccc(C#N)cc1 | COCCC([O])c1ccc(C#N)cc1 + [H] | 450 |
| aminomethyl | N#Cc1ccc(C(O)CCN)cc1 | N#Cc1ccc(C([O])CCN)cc1 + [H] | 454 |

| substituent | molecule | product | bond dissociation enthalpy (kJ/mol) |
| --- | --- | --- | --- |
| 4-pyridyl | O=C(Cc1ccncc1)Cc1ccco1 | O=C([CH]c1ccncc1)Cc1ccco1 + [H] | 360 |
| phenoxy | O=C(COc1ccccc1)Cc1ccco1 | O=C([CH]Oc1ccccc1)Cc1ccco1 + [H] | 362 |
| dimethylphosphino | CP(C)CC(=O)Cc1ccco1 | CP(C)[CH]C(=O)Cc1ccco1 + [H] | 372 |
| methyl | CCC(=O)Cc1ccco1 | C[CH]C(=O)Cc1ccco1 + [H] | 381 |
| hydroxymethyl | O=C(CCO)Cc1ccco1 | O=C([CH]CO)Cc1ccco1 + [H] | 391 |
| H | CC(=O)Cc1ccco1 | [CH2]C(=O)Cc1ccco1 + [H] | 403 |
| trifluoromethyl | O=C(Cc1ccco1)CC(F)(F)F | O=C([CH]C(F)(F)F)Cc1ccco1 + [H] | 413 |

Oxidation of the sulfur atom with hydrogen peroxide with OO

| substituent | molecule | product | reaction enthalpy (kJ/mol) |
| --- | --- | --- | --- |
| carbamoyl | NC(=O)CSCCl | NC(=O)CS(=O)CCl + O | -218 |
| hydroxymethyl | OCCSCCl | O=S(CCl)CCO + O | -214 |
| hydroxy | OCSCCl | O=S(CO)CCl + O | -212 |
| phenyl | ClCSCc1ccccc1 | O=S(CCl)Cc1ccccc1 + O | -211 |
| methyl | CCSCCl | CCS(=O)CCl + O | -210 |
| H | CSCCl | CS(=O)CCl + O | -210 |
| ethyl | CCCSCCl | CCCS(=O)CCl + O | -210 |
| isopropyl | CC(C)CSCCl | CC(C)CS(=O)CCl + O | -209 |
| acetamido | CC(=O)NCSCCl | CC(=O)NCS(=O)CCl + O | -209 |
| amino | NCSCCl | NCS(=O)CCl + O | -209 |
| cyclopropyl | ClCSCC1CC1 | O=S(CCl)CC1CC1 + O | -208 |
| acetyl | CC(=O)CSCCl | CC(=O)CS(=O)CCl + O | -208 |
| benzyl | ClCSCCc1ccccc1 | O=S(CCl)CCc1ccccc1 + O | -208 |
| tert-butyl | CC(C)(C)CSCCl | CC(C)(C)CS(=O)CCl + O | -208 |
| methoxycarbonyl | COC(=O)CSCCl | COC(=O)CS(=O)CCl + O | -208 |
| ethynyl | C#CCSCCl | C#CCS(=O)CCl + O | -207 |
| vinyl | C=CCSCCl | C=CCS(=O)CCl + O | -206 |
| aminomethyl | NCCSCCl | NCCS(=O)CCl + O | -206 |
| mercapto | SCSCCl | O=S(CS)CCl + O | -206 |
| carboxy | O=C(O)CSCCl | O=C(O)CS(=O)CCl + O | -203 |
| dimethylamino | CN(C)CSCCl | CN(C)CS(=O)CCl + O | -202 |
| cyano | N#CCSCCl | N#CCS(=O)CCl + O | -202 |
| formyl | O=CCSCCl | O=CCS(=O)CCl + O | -200 |
| methylsulfonyl | CS(=O)(=O)CSCCl | CS(=O)(=O)CS(=O)CCl + O | -199 |
| bromo | ClCSCBr | O=S(CCl)CBr + O | -199 |
| chloro | ClCSCCl | O=S(CCl)CCl + O | -198 |
| methoxy | COCSCCl | COCS(=O)CCl + O | -197 |
| trifluoromethyl | FC(F)(F)CSCCl | O=S(CCl)CC(F)(F)F + O | -192 |
| acetoxy | CC(=O)OCSCCl | CC(=O)OCS(=O)CCl + O | -191 |
| nitro | O=[N+]([O-])CSCCl | O=[N+]([O-])CS(=O)CCl + O | -190 |
| fluoro | FCSCCl | O=S(CF)CCl + O | -189 |